Deprotonation enthalpies of CC(=O)C1CCN(C(C)=O)C(=O)C1, computed (isolated molecules, 298.15 K, machine-learned potential, ±0.02 eV):

| ion formed | atom | deprotonation enthalpy (eV) |
| --- | --- | --- |
| CC(=O)C1[CH-]C(=O)N(C(C)=O)CC1 | C | 15.256 |
| [CH2-]C(=O)C1CCN(C(C)=O)C(=O)C1 | C | 15.338 |
| CC(=O)[C-]1CCN(C(C)=O)C(=O)C1 | C | 15.398 |
| [CH2-]C(=O)N1CCC(C(C)=O)CC1=O | C | 15.660 |